Computed vibrations (isolated molecules, harmonic)

**NS(=O)(=O)[C@H](CCO)C[C@@]1([N+](=O)[O-])SCCCS[C@@H]1F, C9H17FN2O5S3**

Frequencies (harmonic, cm-1): 14, 44, 62, 71, 99, 101, 121, 131, 146, 164, 179, 208, 214, 227, 228, 240, 248, 277, 282, 294, 320, 337, 364, 386, 420, 436, 440, 465, 492, 499, 524, 556, 564, 605, 639, 679, 684, 703, 714, 714, 748, 754, 831, 854, 876, 879, 902, 935, 958, 991, 1010, 1032, 1040, 1082, 1091, 1104, 1108, 1113, 1123, 1135, 1170, 1178, 1200, 1201, 1268, 1278, 1287, 1289, 1302, 1312, 1346, 1353, 1361, 1370, 1373, 1384, 1390, 1401, 1421, 1437, 1457, 1468, 1475, 1490, 1497, 1507, 1575, 1613, 3035, 3042, 3046, 3053, 3067, 3077, 3081, 3082, 3090, 3101, 3107, 3132, 3136, 3154, 3474, 3620, 3778
Zero-point energy: 753 kJ/mol
Entropy at 298.15 K (vibrations below 60 cm^-1 counted as 60): 619.0 J/(mol K)
Rotational constants (GHz): 0.437, 0.200, 0.167

**NS(=O)(=O)[C@H](COC(=O)N[C@@H]1CCCCN1)c1ccsn1, C11H18N4O4S2**

Frequencies (harmonic, cm-1): 17, 22, 29, 42, 52, 70, 83, 91, 102, 135, 166, 202, 214, 222, 264, 278, 291, 300, 324, 345, 386, 412, 424, 461, 476, 484, 489, 502, 505, 560, 576, 620, 649, 682, 694, 706, 729, 765, 781, 792, 822, 833, 844, 851, 868, 874, 908, 913, 918, 924, 933, 940, 1017, 1033, 1067, 1076, 1080, 1082, 1090, 1106, 1122, 1158, 1168, 1191, 1194, 1216, 1249, 1259, 1269, 1293, 1313, 1330, 1338, 1358, 1370, 1377, 1390, 1392, 1394, 1407, 1420, 1435, 1437, 1458, 1484, 1492, 1499, 1502, 1511, 1520, 1545, 1592, 1795, 2966, 3022, 3040, 3051, 3082, 3086, 3090, 3093, 3094, 3103, 3109, 3162, 3233, 3253, 3541, 3551, 3646, 3657
Zero-point energy: 822 kJ/mol
Entropy at 298.15 K (vibrations below 60 cm^-1 counted as 60): 624.2 J/(mol K)
Rotational constants (GHz): 0.460, 0.160, 0.134

**NS(=O)(=O)[C@H](COC(=O)c1cccnc1)Oc1ccccc1, C14H14N2O5S**

Frequencies (harmonic, cm-1): 20, 28, 34, 36, 43, 64, 85, 111, 133, 157, 176, 210, 239, 258, 267, 301, 348, 353, 393, 407, 421, 430, 434, 448, 483, 492, 526, 534, 578, 623, 625, 634, 705, 710, 714, 725, 750, 771, 781, 826, 840, 857, 860, 894, 938, 943, 966, 993, 996, 1007, 1010, 1017, 1020, 1039, 1045, 1054, 1073, 1095, 1108, 1126, 1133, 1155, 1173, 1184, 1190, 1220, 1251, 1272, 1277, 1303, 1317, 1326, 1352, 1358, 1360, 1413, 1423, 1458, 1480, 1489, 1511, 1529, 1603, 1620, 1640, 1640, 1644, 1793, 3061, 3094, 3163, 3181, 3185, 3191, 3196, 3199, 3202, 3208, 3214, 3216, 3522, 3631
Zero-point energy: 719 kJ/mol
Entropy at 298.15 K (vibrations below 60 cm^-1 counted as 60): 605.5 J/(mol K)
Rotational constants (GHz): 0.380, 0.180, 0.136

**NS(=O)(=O)/C(CS(=O)(=O)c1cnnc(O)c1)=N/O, C6H8N4O6S2**

Frequencies (harmonic, cm-1): 21, 38, 47, 68, 86, 132, 149, 182, 199, 210, 224, 248, 297, 315, 330, 343, 366, 385, 398, 434, 458, 472, 479, 498, 517, 533, 553, 577, 596, 608, 661, 699, 729, 752, 762, 770, 902, 906, 925, 935, 941, 1007, 1029, 1115, 1118, 1127, 1147, 1169, 1182, 1199, 1236, 1271, 1277, 1317, 1382, 1403, 1426, 1433, 1444, 1481, 1595, 1601, 1633, 1682, 3093, 3168, 3212, 3222, 3505, 3628, 3767, 3824
Zero-point energy: 457 kJ/mol
Entropy at 298.15 K (vibrations below 60 cm^-1 counted as 60): 552.2 J/(mol K)
Rotational constants (GHz): 0.611, 0.247, 0.196